**Calculated bonds broken and formed (gas phase, 298.15 K, bond dissociation enthalpies in kJ/mol, ±3 kJ/mol)**

NC(Cc1ccccc1)C(=O)OCCl + O -> NC(CO)C(=O)OCCl + c1ccccc1; broken C-C in NC(Cc1ccccc1)C(=O)OCCl 437.8, O-H in O 496.4; formed C-O in NC(CO)C(=O)OCCl 407.7, C-H in c1ccccc1 471.0; ΔH 934.2 - 878.7 = 55.5 kJ/mol